Calculated conformers of COC(=O)/C=C/C=C/O (isolated molecules, atoms numbered as in the SMILES, hydrogens last, ±0.1 kcal/mol):

| conformer | shape | energy above the lowest (kcal/mol) |
| --- | --- | --- |
| 1 | C1-O2-C3-O4 0°; O2-C3-C5-C6 -180°; C5-C6-C7-C8 180°; C7-C8-O9-H17 0° | 0.00 |
| 2 | C1-O2-C3-O4 0°; O2-C3-C5-C6 0°; C5-C6-C7-C8 -180°; C7-C8-O9-H17 -1° | 0.69 |
| 3 | C1-O2-C3-O4 0°; O2-C3-C5-C6 -180°; C5-C6-C7-C8 180°; C7-C8-O9-H17 -180° | 0.85 |
| 4 | C1-O2-C3-O4 0°; O2-C3-C5-C6 0°; C5-C6-C7-C8 180°; C7-C8-O9-H17 180° | 1.67 |